# Proton affinities, calculated (isolated molecules, 298.15 K, ±2 kJ/mol)

## C#CCC#CCNC(C)=O

| ion formed | atom | proton affinity (kJ/mol) |
| --- | --- | --- |
| C#CCC#CCNC(C)=[OH+] | O | 904.4 |

## C=CC1CC(C(C)(C)C)CO1

| ion formed | atom | proton affinity (kJ/mol) |
| --- | --- | --- |
| C=CC1CC(C(C)(C)C)C[OH+]1 | O | 858.4 |